**Conformers, computed (gas phase, atoms numbered as in the SMILES, hydrogens last, ±0.4 kJ/mol)**

O=C(Nc1ccc[nH]1)[C@@]12CCC[C@H]1[C@H](F)CS2

| conformer | shape | ΔE (kJ/mol) |
| --- | --- | --- |
| 1 | O1-C2-N3-C4 0°; C2-N3-C4-C5 180°; O1-C2-C9-C10 -44°; hydrogen bond N8-H···O1 2.02 Å | 0.0 |
| 2 | O1-C2-N3-C4 -4°; C2-N3-C4-C5 -177°; O1-C2-C9-C10 -130°; hydrogen bond N8-H···O1 2.04 Å | 1.4 |
| 3 | O1-C2-N3-C4 0°; C2-N3-C4-C5 -8°; O1-C2-C9-C10 -77° | 23.1 |

COC/C(CC1CC1)=N\O

| conformer | shape | ΔE (kJ/mol) |
| --- | --- | --- |
| 1 | C1-O2-C3-C4 -178°; O2-C3-C4-C5 13°; C3-C4-C5-C6 67°; C4-C5-C6-C7 77°; C4-N9-O10-H23 179° | 0.0 |
| 2 | C1-O2-C3-C4 72°; O2-C3-C4-C5 43°; C3-C4-C5-C6 68°; C4-C5-C6-C7 -84°; C4-N9-O10-H23 178° | 0.8 |
| 3 | C1-O2-C3-C4 77°; O2-C3-C4-C5 33°; C3-C4-C5-C6 58°; C4-C5-C6-C7 147°; C4-N9-O10-H23 178° | 1.7 |
| 4 | C1-O2-C3-C4 179°; O2-C3-C4-C5 0°; C3-C4-C5-C6 -177°; C4-C5-C6-C7 156°; C4-N9-O10-H23 179° | 4.2 |

CC(C)(C)/C=C\c1ccc(C#N)cc1

| conformer | shape | ΔE (kJ/mol) |
| --- | --- | --- |
| 1 | C1-C2-C5-C6 28°; C5-C6-C7-C8 -113° | 0.0 |
| 2 | C1-C2-C5-C6 106°; C5-C6-C7-C8 109° | 0.0 |

C=Cc1ccc2ncccc2c1/C=N/OC

| conformer | shape | ΔE (kJ/mol) |
| --- | --- | --- |
| 1 | C1-C2-C3-C4 33°; C11-C12-C13-N14 36°; C13-N14-O15-C16 -179° | 0.0 |
| 2 | C1-C2-C3-C4 140°; C11-C12-C13-N14 -38°; C13-N14-O15-C16 180° | 1.1 |
| 3 | C1-C2-C3-C4 -26°; C11-C12-C13-N14 137°; C13-N14-O15-C16 176° | 2.1 |

C=Cc1ccc2ncccc2c1/C=N\OC

| conformer | shape | ΔE (kJ/mol) |
| --- | --- | --- |
| 1 | C1-C2-C3-C4 20°; C11-C12-C13-N14 66°; C13-N14-O15-C16 179° | 0.0 |
| 2 | C1-C2-C3-C4 -8°; C11-C12-C13-N14 116°; C13-N14-O15-C16 179° | 1.3 |
| 3 | C1-C2-C3-C4 -145°; C11-C12-C13-N14 62°; C13-N14-O15-C16 179° | 2.5 |

O=C/C=C/C(=O)CO

| conformer | shape | ΔE (kJ/mol) |
| --- | --- | --- |
| 1 | O1-C2-C3-C4 180°; C3-C4-C5-O6 -180°; C4-C5-C7-O8 -180°; C5-C7-O8-H14 0°; hydrogen bond O8-H···O6 2.02 Å | 0.0 |
| 2 | O1-C2-C3-C4 179°; C3-C4-C5-O6 0°; C4-C5-C7-O8 -180°; C5-C7-O8-H14 0°; hydrogen bond O8-H···O6 2.04 Å | 0.9 |
| 3 | O1-C2-C3-C4 0°; C3-C4-C5-O6 1°; C4-C5-C7-O8 180°; C5-C7-O8-H14 0°; hydrogen bond O8-H···O6 2.04 Å | 5.3 |
| 4 | O1-C2-C3-C4 0°; C3-C4-C5-O6 179°; C4-C5-C7-O8 -179°; C5-C7-O8-H14 -1°; hydrogen bond O8-H···O6 2.00 Å | 8.5 |
| 5 | O1-C2-C3-C4 180°; C3-C4-C5-O6 0°; C4-C5-C7-O8 0°; C5-C7-O8-H14 178° | 14.4 |